Electron affinities of radicals, computed (gas phase, 298.15 K, ±3 kJ/mol):

radical: anion | electron affinity (kJ/mol)
[CH2]S(=O)(=O)CNS(=O)(=O)c1cccc(C#N)c1: [CH2-]S(=O)(=O)CNS(=O)(=O)c1cccc(C#N)c1 | 298
CS(=O)(=O)[CH]NS(=O)(=O)c1cccc(C#N)c1: CS(=O)(=O)[CH-]NS(=O)(=O)c1cccc(C#N)c1 | 259
CS(=O)(=O)C[N]S(=O)(=O)c1cccc(C#N)c1: CS(=O)(=O)C[N-]S(=O)(=O)c1cccc(C#N)c1 | 407
[CH2]S(=O)(=O)CNS(=O)(=O)c1cccc(C(=O)O)c1: [CH2-]S(=O)(=O)CNS(=O)(=O)c1cccc(C(=O)O)c1 | 282
CS(=O)(=O)[CH]NS(=O)(=O)c1cccc(C(=O)O)c1: CS(=O)(=O)[CH-]NS(=O)(=O)c1cccc(C(=O)O)c1 | 244
CS(=O)(=O)C[N]S(=O)(=O)c1cccc(C(=O)O)c1: CS(=O)(=O)C[N-]S(=O)(=O)c1cccc(C(=O)O)c1 | 391
CS(=O)(=O)CNS(=O)(=O)c1cccc(C([O])=O)c1: CS(=O)(=O)CNS(=O)(=O)c1cccc(C(=O)[O-])c1 | 422
[CH2]S(=O)(=O)CNS(=O)(=O)c1cccc(C2CC2)c1: [CH2-]S(=O)(=O)CNS(=O)(=O)c1cccc(C2CC2)c1 | 279
CS(=O)(=O)[CH]NS(=O)(=O)c1cccc(C2CC2)c1: CS(=O)(=O)[CH-]NS(=O)(=O)c1cccc(C2CC2)c1 | 226
CS(=O)(=O)C[N]S(=O)(=O)c1cccc(C2CC2)c1: CS(=O)(=O)C[N-]S(=O)(=O)c1cccc(C2CC2)c1 | 379
[CH2]S(=O)(=O)CNS(=O)(=O)c1cccc(CN)c1: [CH2-]S(=O)(=O)CNS(=O)(=O)c1cccc(CN)c1 | 271
CS(=O)(=O)[CH]NS(=O)(=O)c1cccc(CN)c1: CS(=O)(=O)[CH-]NS(=O)(=O)c1cccc(CN)c1 | 242
CS(=O)(=O)C[N]S(=O)(=O)c1cccc(CN)c1: CS(=O)(=O)C[N-]S(=O)(=O)c1cccc(CN)c1 | 376
CS(=O)(=O)CNS(=O)(=O)c1cccc(C[NH])c1: CS(=O)(=O)CNS(=O)(=O)c1cccc(C[NH-])c1 | 199
[CH2]S(=O)(=O)CNS(=O)(=O)c1cccc(CO)c1: [CH2-]S(=O)(=O)CNS(=O)(=O)c1cccc(CO)c1 | 305
CS(=O)(=O)[CH]NS(=O)(=O)c1cccc(CO)c1: CS(=O)(=O)[CH-]NS(=O)(=O)c1cccc(CO)c1 | 233
CS(=O)(=O)C[N]S(=O)(=O)c1cccc(CO)c1: CS(=O)(=O)C[N-]S(=O)(=O)c1cccc(CO)c1 | 383
CS(=O)(=O)CNS(=O)(=O)c1cccc(C[O])c1: CS(=O)(=O)CNS(=O)(=O)c1cccc(C[O-])c1 | 303
[CH2]S(=O)(=O)CNS(=O)(=O)c1cccc(O)c1: [CH2-]S(=O)(=O)CNS(=O)(=O)c1cccc(O)c1 | 270
CS(=O)(=O)[CH]NS(=O)(=O)c1cccc(O)c1: CS(=O)(=O)[CH-]NS(=O)(=O)c1cccc(O)c1 | 236
CS(=O)(=O)C[N]S(=O)(=O)c1cccc(O)c1: CS(=O)(=O)C[N-]S(=O)(=O)c1cccc(O)c1 | 381
CS(=O)(=O)CNS(=O)(=O)c1cccc([O])c1: CS(=O)(=O)CNS(=O)(=O)c1cccc([O-])c1 | 328
[CH2]S(=O)(=O)CNS(=O)(=O)c1cccc(S)c1: [CH2-]S(=O)(=O)CNS(=O)(=O)c1cccc(S)c1 | 295
CS(=O)(=O)[CH]NS(=O)(=O)c1cccc(S)c1: CS(=O)(=O)[CH-]NS(=O)(=O)c1cccc(S)c1 | 233
CS(=O)(=O)C[N]S(=O)(=O)c1cccc(S)c1: CS(=O)(=O)C[N-]S(=O)(=O)c1cccc(S)c1 | 387
CS(=O)(=O)CNS(=O)(=O)c1cccc([S])c1: CS(=O)(=O)CNS(=O)(=O)c1cccc([S-])c1 | 311
[CH2]S(=O)(=O)CNS(=O)(=O)c1cccc([N+](=O)[O-])c1: [CH2-]S(=O)(=O)CNS(=O)(=O)c1cccc([N+](=O)[O-])c1 | 301
CS(=O)(=O)[CH]NS(=O)(=O)c1cccc([N+](=O)[O-])c1: CS(=O)(=O)[CH-]NS(=O)(=O)c1cccc([N+](=O)[O-])c1 | 267
CS(=O)(=O)C[N]S(=O)(=O)c1cccc([N+](=O)[O-])c1: CS(=O)(=O)C[N-]S(=O)(=O)c1cccc([N+](=O)[O-])c1 | 408
[CH2]S(=O)(=O)c1cccc(S(=O)(=O)NCC(=O)O)c1: [CH2-]S(=O)(=O)c1cccc(S(=O)(=O)NCC(=O)O)c1 | 308
CS(=O)(=O)c1cccc(S(=O)(=O)[N]CC(=O)O)c1: CS(=O)(=O)c1cccc(S(=O)(=O)[N-]CC(=O)O)c1 | 416
CS(=O)(=O)c1cccc(S(=O)(=O)N[CH]C(=O)O)c1: CS(=O)(=O)c1cccc(S(=O)(=O)N[CH-]C(=O)O)c1 | 264
CS(=O)(=O)c1cccc(S(=O)(=O)NCC([O])=O)c1: CS(=O)(=O)c1cccc(S(=O)(=O)NCC(=O)[O-])c1 | 468
[CH2]S(=O)(=O)c1cccc(S(=O)(=O)NCC2CC2)c1: [CH2-]S(=O)(=O)c1cccc(S(=O)(=O)NCC2CC2)c1 | 259
CS(=O)(=O)c1cccc(S(=O)(=O)[N]CC2CC2)c1: CS(=O)(=O)c1cccc(S(=O)(=O)[N-]CC2CC2)c1 | 338
[CH2]S(=O)(=O)c1cccc(S(=O)(=O)NCCO)c1: [CH2-]S(=O)(=O)c1cccc(S(=O)(=O)NCCO)c1 | 266
CS(=O)(=O)c1cccc(S(=O)(=O)[N]CCO)c1: CS(=O)(=O)c1cccc(S(=O)(=O)[N-]CCO)c1 | 365
[CH2]S(=O)(=O)c1cccc(S(=O)(=O)NC[N+](=O)[O-])c1: [CH2-]S(=O)(=O)c1cccc(S(=O)(=O)NC[N+](=O)[O-])c1 | 269
CS(=O)(=O)c1cccc(S(=O)(=O)[N]C[N+](=O)[O-])c1: CS(=O)(=O)c1cccc(S(=O)(=O)[N-]C[N+](=O)[O-])c1 | 426